Calculated enthalpies of isomers of C11H18O (isolated molecules, 298.15 K, machine-learned potential, ±0.01 eV)

isomer: ΔH relative to the lowest isomer listed (eV)
CC(=O)[C@H]1C[C@@H]1/C=C/C(C)(C)C: 0.000
CC(=O)[C@H]1C[C@H]1/C=C/C(C)(C)C: 0.002
CC(=O)[C@H]1C[C@@H]1/C=C\C(C)(C)C: 0.139
CC(=O)[C@H]1C[C@H]1/C=C\C(C)(C)C: 0.186